## Computed geometry and vibrations (gas phase, Å, at the energy minimum)

### C1CC[C@H]2COCS[C@@H]2COC1, C9H16O2S

28
C9H16O2S
H 2.5730 -1.6908 3.0964
C 1.9502 -1.1059 2.4254
H -2.7596 1.9803 -0.7802
C 0.5669 0.9339 -1.1676
H 1.2950 -0.4483 3.0073
H -1.9749 1.4045 -2.2410
C 2.0622 0.5321 0.7727
H -0.6400 1.6909 0.4877
H -0.4942 -0.4148 1.1053
C 0.1202 -1.0332 0.4454
C 1.1596 -0.1550 -0.2525
S 0.9275 -2.2762 1.5042
H 1.4616 1.2060 1.4004
H -1.4614 -2.4429 0.1147
O -1.5075 -1.0477 -1.4092
H -2.4673 -0.2667 0.2570
C -0.7812 -1.8320 -0.4911
C -1.9867 1.3033 -1.1531
O 2.7917 -0.3528 1.6039
H 0.2745 0.4865 -2.1150
C -0.6258 1.7308 -0.6047
C -2.4076 -0.1163 -0.8249
H 1.3816 1.6277 -1.3910
H 2.8099 1.1286 0.2539
H 1.7925 -0.8104 -0.8575
H -0.1694 -2.5034 -1.0937
H -0.4912 2.7837 -0.8560
H -3.3996 -0.3120 -1.2369

Vibrational wavenumbers, cm⁻¹: 87, 107, 159, 201, 218, 265, 269, 308, 331, 349, 385, 396, 424, 478, 504, 541, 583, 735, 785, 823, 828, 846, 882, 908, 940, 950, 977, 994, 1002, 1057, 1066, 1104, 1118, 1136, 1146, 1160, 1183, 1209, 1234, 1259, 1264, 1289, 1298, 1312, 1317, 1337, 1339, 1356, 1368, 1394, 1400, 1406, 1412, 1416, 1423, 1478, 1480, 1497, 1500, 1503, 1505, 1520, 2971, 2995, 2999, 3017, 3025, 3027, 3029, 3037, 3046, 3066, 3071, 3080, 3093, 3108, 3109, 3134
Zero-point energy: 155.2 kcal/mol
Entropy at 298.15 K (vibrations below 60 cm^-1 counted as 60): 424.6 J/(mol K)
Rotational constants (GHz): 1.406, 0.626, 0.487

### C#Cc1ccc(Cc2ccsc2C(N)=O)c2ccnnc12, C16H11N3OS

32
C16H11N3OS
C -0.9108 -2.6797 -0.6191
C 0.6742 2.1531 1.1986
H -1.5593 0.2885 3.5341
C -0.2235 -1.5861 -1.0949
C -0.9570 0.4328 1.4808
N -0.1447 1.7609 3.3193
H -3.8833 -4.0785 -0.1702
H 2.4467 -3.6405 -1.0247
C 1.4791 -3.1700 -0.9815
C 3.0263 4.8697 1.4101
C -0.0218 0.8840 -0.7944
H -0.7888 -0.1034 -2.5061
C -0.1097 1.1363 0.6078
N 0.6399 2.4361 2.5296
H 2.2544 3.2848 -1.5846
C 1.1539 -1.8842 -1.3010
H 0.8979 1.4931 -2.6083
C -2.3500 -2.7659 -0.2770
H 1.8699 -1.1595 -1.6589
H -2.4453 -4.7461 -0.8518
H -1.8505 -0.2051 -1.1067
N -2.8960 -4.0102 -0.3407
O -2.9988 -1.7932 0.0740
C 1.5492 2.9443 0.3884
C -0.8108 -0.2354 -1.4226
C 1.6029 2.6892 -0.9617
C 0.8233 1.6638 -1.5418
H 3.6167 5.6478 1.8255
H -1.6190 -0.3463 1.1258
C -0.9331 0.7832 2.8063
C 2.3418 3.9810 0.9665
S 0.1261 -4.0442 -0.4205

Vibrational wavenumbers, cm⁻¹: 28, 34, 45, 79, 97, 122, 129, 138, 156, 180, 213, 242, 269, 322, 326, 376, 388, 406, 420, 441, 455, 476, 488, 507, 533, 561, 573, 601, 625, 637, 642, 653, 675, 709, 716, 718, 731, 758, 792, 837, 844, 857, 871, 880, 910, 928, 967, 986, 1016, 1022, 1080, 1086, 1090, 1107, 1123, 1127, 1170, 1200, 1208, 1260, 1278, 1291, 1324, 1338, 1376, 1407, 1417, 1435, 1460, 1472, 1494, 1527, 1584, 1592, 1627, 1636, 1640, 1734, 2168, 3050, 3130, 3174, 3186, 3204, 3209, 3213, 3253, 3464, 3595, 3730
Zero-point energy: 147.0 kcal/mol
Entropy at 298.15 K (vibrations below 60 cm^-1 counted as 60): 565.5 J/(mol K)
Rotational constants (GHz): 0.580, 0.176, 0.157

### C[C@H](CC(F)(F)F)c1nc(C(C)(C)C#N)ns1, C10H12F3N3S

29
C10H12F3N3S
H -0.0718 -3.9759 -0.8324
C -0.6539 -1.7162 -2.2972
H 1.0169 3.6988 0.5051
C -1.0969 -3.6318 -0.7171
C 0.7076 1.8029 1.4770
C 2.3860 2.3676 -0.3529
H -0.6967 -0.6377 -2.4257
F 2.5028 1.1172 -0.8171
N -0.3239 -0.0380 0.1855
N -3.6429 -1.3290 -0.6304
S 1.2759 -0.9588 1.8773
C 0.5044 0.3625 1.1142
H 0.3762 -2.0486 -2.4175
N 0.4814 -2.0668 0.9531
H -0.4250 3.3732 2.4427
C -0.5618 2.3347 2.1457
H -1.7231 -4.1055 -1.4701
H -1.2714 -2.1919 -3.0565
H -1.4475 -3.9207 0.2704
F 3.3648 2.5410 0.5483
C 1.0305 2.6423 0.2401
C -1.1472 -2.1149 -0.8975
F 2.6376 3.1933 -1.3737
H -0.8046 1.7502 3.0312
H 0.2843 2.4704 -0.5343
C -0.3006 -1.4032 0.1343
C -2.5395 -1.6580 -0.7376
H 1.5393 1.8716 2.1803
H -1.4011 2.2713 1.4547

Vibrational wavenumbers, cm⁻¹: 17, 27, 33, 56, 81, 116, 137, 169, 182, 189, 226, 242, 249, 259, 280, 302, 321, 370, 374, 396, 424, 449, 455, 541, 563, 569, 607, 616, 651, 683, 743, 771, 803, 849, 857, 918, 943, 955, 970, 989, 1045, 1048, 1076, 1118, 1136, 1178, 1190, 1209, 1211, 1246, 1285, 1310, 1334, 1345, 1403, 1407, 1415, 1422, 1426, 1466, 1481, 1489, 1491, 1502, 1505, 1511, 1520, 1547, 2288, 3045, 3049, 3058, 3064, 3077, 3129, 3132, 3134, 3135, 3144, 3149, 3150
Zero-point energy: 136.2 kcal/mol
Entropy at 298.15 K (vibrations below 60 cm^-1 counted as 60): 556.9 J/(mol K)
Rotational constants (GHz): 0.685, 0.254, 0.247

### c1ccc(Oc2ccnnc2)nc1, C9H7N3O

20
C9H7N3O
H 1.2760 1.3919 -0.5052
N 0.1991 1.9307 -3.6608
H 0.2202 -2.6378 3.3611
C -0.0076 0.0744 -1.6356
O -0.1411 -0.9791 -0.7752
H 1.3952 3.0041 -2.4115
C 0.0993 -1.9243 1.3490
C -0.5253 0.5070 2.4002
H -1.2395 -0.9337 -3.0825
C 0.0278 -1.7886 2.7215
H -0.7753 1.4902 2.7751
C 0.8166 2.0946 -2.4948
N -0.5323 0.8318 -3.8484
C -0.2915 -0.5450 3.2663
C -0.6348 -0.0620 -2.8739
H 0.3401 -2.8589 0.8666
C -0.1622 -0.7896 0.5802
H -0.3559 -0.3978 4.3334
C 0.7578 1.1986 -1.4293
N -0.4667 0.3935 1.0640

Vibrational wavenumbers, cm⁻¹: 31, 35, 104, 216, 222, 313, 360, 391, 418, 504, 524, 584, 632, 668, 672, 748, 757, 790, 823, 862, 889, 913, 937, 984, 986, 1010, 1010, 1016, 1063, 1066, 1114, 1122, 1160, 1186, 1255, 1285, 1303, 1325, 1328, 1398, 1467, 1484, 1506, 1608, 1613, 1635, 1648, 3186, 3193, 3199, 3199, 3220, 3226, 3244
Zero-point energy: 93.5 kcal/mol
Entropy at 298.15 K (vibrations below 60 cm^-1 counted as 60): 410.8 J/(mol K)
Rotational constants (GHz): 2.679, 0.443, 0.400

### CC(=O)Cc1ccc(S)cc1, C9H10OS

21
C9H10OS
C -0.3764 1.0596 -1.5290
O -1.2663 -0.6552 -2.9234
C -0.2681 0.6341 -0.0858
C 1.0990 -0.7355 -2.6330
S 0.1307 -0.7699 4.2433
H 1.6835 -0.0474 -3.2453
C -0.2778 -0.1626 -2.4272
H 1.0330 -1.6978 -3.1302
H -2.0004 -1.1291 2.2441
H 1.8406 0.7455 2.5770
C -0.0656 -0.2466 2.5716
C -1.1952 -0.5511 1.8119
H 0.4253 1.7600 -1.7665
H -2.1663 -0.3648 -0.0859
C 0.9616 0.4993 1.9968
H 1.6605 1.5117 0.2476
H 1.6120 -0.8362 -1.6767
H -1.0598 -1.3660 4.3544
H -1.3360 1.5352 -1.7223
C -1.2902 -0.1145 0.4983
C 0.8558 0.9312 0.6803

Vibrational wavenumbers, cm⁻¹: 33, 42, 63, 95, 122, 147, 220, 305, 338, 372, 395, 408, 495, 517, 574, 645, 672, 730, 795, 829, 842, 843, 896, 937, 960, 980, 1023, 1037, 1047, 1127, 1132, 1162, 1207, 1225, 1263, 1299, 1317, 1349, 1395, 1443, 1471, 1481, 1487, 1534, 1613, 1649, 1773, 2719, 3042, 3056, 3114, 3122, 3165, 3172, 3177, 3190, 3193
Zero-point energy: 103.3 kcal/mol
Entropy at 298.15 K (vibrations below 60 cm^-1 counted as 60): 447.8 J/(mol K)
Rotational constants (GHz): 2.541, 0.441, 0.418

### COC(=O)[C@H]1C[C@H](N)CCN(C)C1, C9H18N2O2

31
C9H18N2O2
N -0.4635 -0.3292 1.1896
H 0.3557 -1.4562 -1.2125
H 0.3619 0.6416 -2.6065
H 0.4516 0.3744 2.9264
H -0.0219 2.3364 -0.8228
H -1.3278 0.8825 -2.1762
H -2.1192 -2.3329 -0.9745
O 1.9007 1.6479 0.8418
H -1.6212 -1.3382 -3.3542
H -1.8402 1.1218 0.4500
C -0.3179 -0.3369 2.6326
O 2.2722 0.3567 -0.9517
C -1.7339 -1.3473 -0.7129
H -1.2531 -0.0811 3.1540
H 3.9301 1.7475 0.4066
C 3.2665 1.4272 1.2055
H -2.3448 -1.2845 1.3459
H -2.5388 -0.6348 -0.9156
C -0.5568 -1.0352 -1.6354
N -0.7872 -1.7124 -2.9148
H -0.0215 -1.5148 -3.5478
H -0.5106 1.7373 1.4217
C 0.0561 1.2690 -0.5902
H -0.0129 -1.3309 2.9587
H 3.4301 2.0172 2.1003
H 3.4340 0.3716 1.4045
C -0.7720 0.9975 0.6679
C 1.5170 1.0115 -0.2804
H -0.9532 -2.3211 1.0345
C -0.3753 0.4764 -1.8199
C -1.4039 -1.3610 0.7753

Vibrational wavenumbers, cm⁻¹: 60, 72, 88, 102, 152, 171, 187, 226, 239, 255, 267, 312, 328, 355, 367, 376, 449, 457, 511, 583, 606, 624, 760, 822, 834, 871, 899, 906, 918, 932, 1009, 1027, 1050, 1056, 1084, 1110, 1126, 1136, 1150, 1184, 1185, 1203, 1215, 1222, 1239, 1251, 1286, 1302, 1324, 1328, 1360, 1377, 1384, 1391, 1404, 1422, 1436, 1457, 1476, 1478, 1495, 1496, 1500, 1505, 1510, 1516, 1522, 1656, 1795, 2919, 2943, 2988, 3012, 3023, 3029, 3052, 3062, 3073, 3074, 3084, 3092, 3105, 3124, 3144, 3173, 3474, 3562
Zero-point energy: 173.4 kcal/mol
Entropy at 298.15 K (vibrations below 60 cm^-1 counted as 60): 480.2 J/(mol K)
Rotational constants (GHz): 1.090, 0.663, 0.488